Computed positions (pm) and forces (nN, ±0.014), one bond to hydrogen stretched or pressed. Atoms in the order of the SMILES, hydrogens last

molecule,bond,relaxed length (pm),length (pm),"force on H, away from its neighbour (nN)",energy above the relaxed shape (zJ)
C1=C([C@@H]2CO2)C[C@@H]1C1CCC1,C1–H12,108.1,99.4,6.266,25

## C1=C([C@@H]2CO2)C[C@@H]1C1CCC1

atom,x (pm),y (pm),z (pm),Fx (nN),Fy (nN),Fz (nN)
C1,176.5,-2.4,44.9,-5.217,-2.940,0.729
C2,129.3,-119.9,0.5,-0.141,0.024,0.072
C3,183.5,-226.7,-83.8,-0.019,0.024,0.014
C4,95.0,-308.7,-167.1,-0.011,0.006,-0.013
O5,148.1,-360.7,-45.6,0.023,-0.003,0.010
C6,-4.1,-106.4,71.0,-0.008,-0.026,0.005
C7,50.0,31.9,121.3,-0.002,-0.116,-0.025
C8,-24.7,155.7,77.1,-0.015,-0.005,0.029
C9,-64.1,173.6,-71.4,-0.010,0.012,0.021
C10,-196.7,236.8,-23.6,-0.061,0.004,-0.027
C11,-174.2,170.2,114.0,0.035,0.017,-0.005
H12,262.6,45.7,32.2,5.419,3.049,-0.777
H13,286.7,-215.6,-115.0,0.006,-0.006,-0.006
H14,-11.5,-288.9,-165.5,-0.004,0.002,0.003
H15,134.0,-353.6,-257.5,0.007,-0.009,-0.002
H16,-91.7,-100.8,6.4,-0.015,-0.008,-0.001
H17,-22.0,-179.7,149.5,-0.027,-0.012,-0.002
H18,63.4,33.9,229.8,-0.007,0.000,-0.010
H19,29.8,244.3,110.5,0.000,0.009,0.000
H20,1.5,233.6,-134.1,0.002,-0.002,-0.010
H21,-80.9,77.5,-120.0,0.002,-0.007,-0.005
H22,-188.8,345.2,-16.8,0.010,-0.012,-0.002
H23,-287.5,211.4,-77.9,0.028,0.010,0.009
H24,-199.6,226.9,203.3,0.006,-0.001,-0.004
H25,-222.3,72.5,119.0,-0.004,-0.007,-0.002